Relaxed molecules: calculated positions (Å); atoms in the order of the SMILES, hydrogens last

atom x y z
C1 2.155 -0.698 0.404
C2 0.635 -0.781 0.445
C3 0.132 -0.823 1.882
C4 0.039 0.393 -0.322
S5 -1.736 0.168 -0.575
C6 -1.955 1.595 -1.641
O7 -1.884 -1.034 -1.433
H8 2.601 -1.541 0.933
H9 2.526 -0.708 -0.621
H10 2.504 0.219 0.883
H11 0.319 -1.694 -0.068
H12 -0.953 -0.900 1.932
H13 0.431 0.082 2.417
H14 0.553 -1.678 2.409
H15 0.479 0.475 -1.320
H16 0.180 1.334 0.216
H17 -1.727 2.504 -1.086
H18 -2.996 1.601 -1.953
H19 -1.305 1.488 -2.506

Bonds of each atom but hydrogen, with their lengths:
C1: C2 1.523, H8 1.091, H9 1.090, H10 1.092
C2: C1 1.523, C3 1.523, C4 1.524, H11 1.094
C3: C2 1.523, H12 1.089, H13 1.093, H14 1.089
C4: C2 1.524, S5 1.807, H15 1.094, H16 1.093
S5: C4 1.807, C6 1.795, O7 1.484
C6: S5 1.795, H17 1.089, H18 1.087, H19 1.087
O7: S5 1.484

Double bond: S5=O7

SMILES: CC(C)C[S@@](C)=O


atom x y z
C1 3.220 -2.300 1.832
C2 3.036 -1.109 1.847
C3 2.764 0.328 1.891
C4 1.483 0.651 2.662
C5 0.241 0.046 2.043
C6 -1.010 0.332 2.844
O7 0.125 0.654 0.729
C8 -0.578 -0.021 -0.182
O9 -1.122 -1.081 0.007
C10 -0.602 0.724 -1.491
N11 -1.364 -0.030 -2.446
C12 -1.568 0.451 -3.695
C13 -2.395 -0.416 -4.610
O14 -1.110 1.525 -4.049
H15 3.394 -3.346 1.810
H16 3.607 0.838 2.357
H17 2.684 0.708 0.873
H18 1.360 1.734 2.714
H19 1.567 0.277 3.683
H20 0.367 -1.026 1.899
H21 -0.922 -0.117 3.832
H22 -1.145 1.407 2.963
H23 -1.885 -0.086 2.354
H24 0.422 0.883 -1.830
H25 -1.033 1.714 -1.331
H26 -1.744 -0.909 -2.141
H27 -1.831 -0.592 -5.521
H28 -2.669 -1.368 -4.162
H29 -3.298 0.129 -4.877

Bonds of each atom but hydrogen, with their lengths:
C1: C2 1.205, H15 1.061
C2: C1 1.205, C3 1.463
C3: C2 1.463, C4 1.530, H16 1.090, H17 1.090
C4: C3 1.530, C5 1.514, H18 1.091, H19 1.091
C5: C4 1.514, C6 1.513, O7 1.452, H20 1.089
C6: C5 1.513, H21 1.089, H22 1.090, H23 1.086
O7: C5 1.452, C8 1.334
C8: O7 1.334, O9 1.206, C10 1.506
O9: C8 1.206
C10: C8 1.506, N11 1.436, H24 1.090, H25 1.092
N11: C10 1.436, C12 1.354, H26 1.005
C12: N11 1.354, C13 1.508, O14 1.220
C13: C12 1.508, H27 1.086, H28 1.087, H29 1.088
O14: C12 1.220

Double bonds: C8=O9, C12=O14
Triple bond: C1#C2

SMILES: C#CCC[C@@H](C)OC(=O)CNC(C)=O


atom x y z
Cl1 3.114 -4.827 -0.695
C2 2.026 -3.513 -0.987
C3 1.814 -3.075 -2.285
C4 0.935 -2.021 -2.508
C5 0.267 -1.403 -1.452
C6 -0.657 -0.294 -1.730
C7 -1.373 0.332 -0.823
C8 -2.055 0.962 0.097
C9 -1.540 2.150 0.849
C10 -0.084 2.614 0.648
C11 -0.042 2.963 2.151
C12 -1.225 1.992 2.360
C13 0.502 -1.861 -0.152
C14 1.376 -2.911 0.086
H15 2.328 -3.553 -3.105
H16 0.764 -1.678 -3.520
H17 -0.747 0.014 -2.767
H18 -3.050 0.606 0.346
H19 -2.223 2.992 0.713
H20 0.557 1.760 0.422
H21 0.105 3.403 -0.076
H22 0.878 2.766 2.695
H23 -0.347 3.994 2.324
H24 -1.999 2.261 3.075
H25 -0.872 0.982 2.567
H26 -0.007 -1.389 0.677
H27 1.557 -3.265 1.090

Bonds of each atom but hydrogen, with their lengths:
Cl1: C2 1.731
C2: Cl1 1.731, C3 1.386, C14 1.391
C3: C2 1.386, C4 1.390, H15 1.079
C4: C3 1.390, C5 1.394, H16 1.082
C5: C4 1.394, C6 1.470, C13 1.398
C6: C5 1.470, C7 1.314, H17 1.086
C7: C6 1.314, C8 1.307
C8: C7 1.307, C9 1.497, H18 1.086
C9: C8 1.497, C10 1.541, C12 1.552, H19 1.093
C10: C9 1.541, C11 1.544, H20 1.091, H21 1.087
C11: C10 1.544, C12 1.545, H22 1.087, H23 1.089
C12: C9 1.552, C11 1.545, H24 1.088, H25 1.090
C13: C5 1.398, C14 1.387, H26 1.081
C14: C2 1.391, C13 1.387, H27 1.080

Double bonds: C6=C7, C7=C8
Aromatic bonds: C2:C3, C2:C14, C3:C4, C4:C5, C5:C13, C13:C14

SMILES: Clc1ccc(C=C=CC2CCC2)cc1